## Heats of reaction (computed, gas phase, 298.15 K, from a machine-learned potential, ±0.6 kcal/mol)

{"reaction": "CC(=O)Nc1ccc(C(=O)c2ccncn2)c(Br)c1C#N + O[N+](=O)[O-] = CC(=O)Nc1ccc(C(=O)c2ccnc([N+](=O)[O-])n2)c(Br)c1C#N + O", "reaction_enthalpy_kcal_per_mol": -24.0, "delta_g_kcal_per_mol": -22.2}
{"reaction": "CC(=O)CNC(N)=S + ClCl = NC(=S)NCC(=O)CCl + Cl", "reaction_enthalpy_kcal_per_mol": -23.3, "delta_g_kcal_per_mol": -21.8}
{"reaction": "CCC=CN(C)CCC#N + C = C#N + CCC=CN(C)CCC", "reaction_enthalpy_kcal_per_mol": 10.0, "delta_g_kcal_per_mol": 9.8}